**Bonds broken and formed, computed (gas phase, 298.15 K, bond dissociation enthalpies in kcal/mol, ±0.5 kcal/mol)**

O=C1CCCC1S + hydrogen fluoride, F -> O=C1CCCC1F + hydrogen sulfide, S
Broken: C-S in O=C1CCCC1S 66.4, F-H in hydrogen fluoride, F 136.3
Formed: C-F in O=C1CCCC1F 101.3, S-H in hydrogen sulfide, S 90.9
ΔH = 202.7 - 192.2 = 10.5 kcal/mol

CC1CCC(=O)C(C)C1 + chloromethane, CCl -> methane, C + CC1CCC(=O)C(CCl)C1
Broken: H-C in CC1CCC(=O)C(C)C1 102.0, C-Cl in chloromethane, CCl 83.6
Formed: H-C in methane, C 104.7, C-Cl in CC1CCC(=O)C(CCl)C1 85.3
ΔH = 185.6 - 190.0 = -4.4 kcal/mol

CC1CCC(=O)C(N)C1 + water, O -> NC1CC(CO)CCC1=O + hydrogen, [H][H]
Broken: C-H in CC1CCC(=O)C(N)C1 102.3, O-H in water, O 118.6
Formed: C-O in NC1CC(CO)CCC1=O 94.8, H-H in hydrogen, [H][H] 104.1
ΔH = 220.9 - 198.9 = 22.0 kcal/mol